Geometry and vibrations, computed (gas phase, Å, at the energy minimum)

Oc1cc(O)nc(O)c1, C5H5NO3:

14
C5H5NO3
O -1.300 -2.230 -0.723
C -0.643 -1.105 -0.357
C -0.487 -0.026 -1.219
C 0.206 1.069 -0.727
O 0.377 2.134 -1.535
N 0.718 1.151 0.494
C 0.546 0.097 1.288
O 1.066 0.182 2.527
C -0.122 -1.061 0.929
H -1.607 -2.135 -1.627
H -0.878 -0.021 -2.225
H 0.876 2.782 -1.026
H 1.480 1.049 2.588
H -0.231 -1.885 1.614

Frequencies (harmonic, cm-1): 205, 209, 254, 339, 343, 397, 483, 503, 525, 528, 584, 628, 660, 684, 747, 810, 839, 1006, 1020, 1063, 1160, 1181, 1236, 1250, 1298, 1377, 1450, 1527, 1543, 1664, 1700, 3213, 3244, 3801, 3802, 3839
Zero-point energy: 2.797 eV
Entropy at 298.15 K (vibrations below 60 cm^-1 counted as 60): 350.8 J/(mol K)
Rotational constants (GHz): 2.019, 1.819, 0.957

Brc1cnc(C2CC2)cn1, C7H7BrN2:

17
C7H7BrN2
Br 2.158 -3.079 -2.813
C 1.229 -1.810 -1.768
C 0.238 -1.034 -2.360
N -0.437 -0.132 -1.654
C -0.124 -0.001 -0.359
C -0.883 1.004 0.412
C -1.220 0.756 1.862
C -0.207 1.795 1.506
C 0.878 -0.794 0.206
N 1.558 -1.701 -0.496
H -0.008 -1.145 -3.406
H -1.621 1.519 -0.184
H -2.190 1.081 2.204
H -0.869 -0.168 2.297
H 0.833 1.579 1.698
H -0.483 2.833 1.603
H 1.147 -0.702 1.251

Frequencies (harmonic, cm-1): 50, 88, 142, 225, 238, 314, 388, 424, 434, 553, 598, 645, 779, 784, 823, 837, 905, 935, 938, 952, 1036, 1052, 1060, 1080, 1138, 1139, 1186, 1208, 1219, 1246, 1322, 1355, 1410, 1479, 1494, 1522, 1566, 1605, 3147, 3150, 3178, 3200, 3201, 3235, 3248
Zero-point energy: 3.504 eV
Entropy at 298.15 K (vibrations below 60 cm^-1 counted as 60): 395.7 J/(mol K)
Rotational constants (GHz): 4.202, 0.382, 0.360